A relaxed molecule: computed positions (Å); atoms in no particular order

atom,x (Å),y (Å),z (Å)
H1,-1.64,-1.38,-0.05
C2,1.86,0.63,-1.47
C3,-1.09,-0.26,1.63
C4,-0.26,0.15,-0.58
F5,1.81,-0.37,-2.35
F6,1.45,1.72,-2.11
H7,1.13,-1.71,0.80
C8,-1.00,1.38,-0.02
H9,-1.74,1.74,1.91
H10,-0.47,-0.02,-1.63
F11,3.12,0.80,-1.10
N12,-1.36,1.06,1.27
O13,-1.20,-0.72,2.73
O14,-1.19,2.42,-0.58
O15,1.14,0.37,-0.37
C16,-0.70,-0.99,0.34
N17,0.25,-2.06,0.45
H18,-0.09,-2.75,1.12

Bonds of each atom but hydrogen, with their lengths:
C2: F5 1.33, F6 1.33, F11 1.32, O15 1.34
C3: N12 1.39, O13 1.20, C16 1.53
C4: C8 1.54, H10 1.08, O15 1.43, C16 1.53
F5: C2 1.33
F6: C2 1.33
C8: C4 1.54, N12 1.38, O14 1.20
F11: C2 1.32
N12: C3 1.39, C8 1.38, H9 1.01
O13: C3 1.20
O14: C8 1.20
O15: C2 1.34, C4 1.43
C16: H1 1.09, C3 1.53, C4 1.53, N17 1.44
N17: H7 1.01, C16 1.44, H18 1.02

Double bonds: C3=O13, C8=O14

SMILES: N[C@H]1C(=O)NC(=O)[C@H]1OC(F)(F)F

Atoms in the order of the SMILES: N17, C16, C3, O13, N12, C8, O14, C4, O15, C2, F6, F11, F5